Molecules in contact (computed, isolated molecules, best geometry found, against the relaxed molecules far apart, ±0.4 kJ/mol):

pair: interaction energy (kJ/mol) | closest contact
C/N=C/F with C=C (ethylene): -8 | H···H 2.72 Å
C1CN=NC1 with COC=O (methyl formate): -24 | H···O 2.60 Å